Reaction enthalpies from bond strengths, computed (gas phase, 298.15 K, bond dissociation enthalpies in kJ/mol, ±2 kJ/mol)

CC(=O)C1CCCC(O)N1 + ClCl → Cl + CC(=O)C1NC(O)CCC1Cl; broken H-C in CC(=O)C1CCCC(O)N1 424.6, Cl-Cl in ClCl 242.0; formed H-Cl in Cl 431.1, C-Cl in CC(=O)C1NC(O)CCC1Cl 356.3; ΔH 666.6 - 787.4 = -120.8 kJ/mol